## Calculated effects of one substituent (isolated molecules, 298.15 K, ±2 kJ/mol)

### Bond dissociation enthalpy

| substituent | molecule | product | bond dissociation enthalpy (kJ/mol) |
| --- | --- | --- | --- |
| aminomethyl | NCNC(=O)NB(O)O | NCN[C]=O + [NH]B(O)O | 468.5 |
| H | NC(=O)NB(O)O | N[C]=O + [NH]B(O)O | 467.5 |
| methoxy | CONC(=O)NB(O)O | CON[C]=O + [NH]B(O)O | 475.7 |
| trifluoromethyl | O=C(NB(O)O)NC(F)(F)F | O=[C]NC(F)(F)F + [NH]B(O)O | 475.2 |
| cyano | N#CNC(=O)NB(O)O | N#CN[C]=O + [NH]B(O)O | 490.3 |
| isopropyl | CC(C)NC(=O)NB(O)O | CC(C)N[C]=O + [NH]B(O)O | 467.0 |

| substituent | molecule | product | bond dissociation enthalpy (kJ/mol) |
| --- | --- | --- | --- |
| trifluoromethyl | O=C(O)CCCCC(F)(F)F | O=C(O)CC[CH]CC(F)(F)F + [H] | 419.4 |
| fluoro | O=C(O)CCCCF | O=C(O)CC[CH]CF + [H] | 420.5 |
| methylthio | CSCCCCC(=O)O | CSC[CH]CCC(=O)O + [H] | 406.4 |
| methylsulfonyl | CS(=O)(=O)CCCCC(=O)O | CS(=O)(=O)C[CH]CCC(=O)O + [H] | 403.1 |
| hydroxymethyl | O=C(O)CCCCCO | O=C(O)CC[CH]CCO + [H] | 410.1 |
| aminomethyl | NCCCCCC(=O)O | NCC[CH]CCC(=O)O + [H] | 408.2 |
| tert-butyl | CC(C)(C)CCCCC(=O)O | CC(C)(C)C[CH]CCC(=O)O + [H] | 413.4 |
| acetoxy | CC(=O)OCCCCC(=O)O | CC(=O)OC[CH]CCC(=O)O + [H] | 417.3 |

### Hydrolysis of the C(=O)-O bond with O

| substituent | molecule | product | reaction enthalpy (kJ/mol) |
| --- | --- | --- | --- |
| fluoro | O=C(O)COC(=O)C(O)F | O=C(O)C(O)F + O=C(O)CO | 5.8 |
| bromo | O=C(O)COC(=O)C(O)Br | O=C(O)C(O)Br + O=C(O)CO | 6.4 |
| mercapto | O=C(O)COC(=O)C(O)S | O=C(O)C(O)S + O=C(O)CO | 6.8 |
| acetamido | CC(=O)NC(O)C(=O)OCC(=O)O | CC(=O)NC(O)C(=O)O + O=C(O)CO | -6.8 |
| benzyl | O=C(O)COC(=O)C(O)Cc1ccccc1 | O=C(O)C(O)Cc1ccccc1 + O=C(O)CO | 6.7 |
| amino | NC(O)C(=O)OCC(=O)O | NC(O)C(=O)O + O=C(O)CO | -0.8 |
| cyclopropyl | O=C(O)COC(=O)C(O)C1CC1 | O=C(O)C(O)C1CC1 + O=C(O)CO | 5.7 |
| aminomethyl | NCC(O)C(=O)OCC(=O)O | NCC(O)C(=O)O + O=C(O)CO | 3.6 |